Conformers (computed, isolated molecules, atoms numbered as in the SMILES, hydrogens last, ±0.004 eV):

CN(c1csc(CCCc2cnccn2)c1)[C@H]1CCCCCS1

conformer: shape | relative energy (eV)
- 1: C1-N2-C3-C4 1°; S5-C6-C7-C8 61°; C6-C7-C8-C9 54°; C7-C8-C9-C10 58°; C8-C9-C10-C11 -121° | 0.000
- 2: C1-N2-C3-C4 -4°; S5-C6-C7-C8 -119°; C6-C7-C8-C9 59°; C7-C8-C9-C10 -176°; C8-C9-C10-C11 -121° | 0.046
- 3: C1-N2-C3-C4 157°; S5-C6-C7-C8 121°; C6-C7-C8-C9 -61°; C7-C8-C9-C10 -65°; C8-C9-C10-C11 119° | 0.150
- 4: C1-N2-C3-C4 155°; S5-C6-C7-C8 -83°; C6-C7-C8-C9 -65°; C7-C8-C9-C10 -66°; C8-C9-C10-C11 -79° | 0.152
- 5: C1-N2-C3-C4 27°; S5-C6-C7-C8 -55°; C6-C7-C8-C9 -176°; C7-C8-C9-C10 -62°; C8-C9-C10-C11 -81° | 0.167

C/N=C(\Cc1ccc(C#N)cc1)C(=O)OC

- 1: N2-C3-C4-C5 84°; C3-C4-C5-C6 -104°; N2-C3-C13-O14 -174°; C3-C13-O15-C16 -179° | 0.000
- 2: N2-C3-C4-C5 -100°; C3-C4-C5-C6 85°; N2-C3-C13-O14 -166°; C3-C13-O15-C16 -179° | 0.003
- 3: N2-C3-C4-C5 -108°; C3-C4-C5-C6 -93°; N2-C3-C13-O14 -160°; C3-C13-O15-C16 -179° | 0.023
- 4: N2-C3-C4-C5 -110°; C3-C4-C5-C6 -92°; N2-C3-C13-O14 -156°; C3-C13-O15-C16 -178° | 0.024

CP(C)/C=C/C(=O)OCB(O)O

- 1: C1-P2-C4-C5 -126°; C4-C5-C6-O7 1°; C5-C6-O8-C9 179°; C6-O8-C9-B10 179°; O8-C9-B10-O11 -2° | 0.000
- 2: C1-P2-C4-C5 -124°; C4-C5-C6-O7 -176°; C5-C6-O8-C9 -179°; C6-O8-C9-B10 -73°; O8-C9-B10-O11 167° | 0.057
- 3: C1-P2-C4-C5 22°; C4-C5-C6-O7 176°; C5-C6-O8-C9 179°; C6-O8-C9-B10 70°; O8-C9-B10-O11 -159° | 0.161
- 4: C1-P2-C4-C5 -22°; C4-C5-C6-O7 -178°; C5-C6-O8-C9 179°; C6-O8-C9-B10 48°; O8-C9-B10-O11 -145° | 0.183
- 5: C1-P2-C4-C5 -131°; C4-C5-C6-O7 0°; C5-C6-O8-C9 179°; C6-O8-C9-B10 50°; O8-C9-B10-O11 40° | 0.201

C=C(C)[C@H]1O[C@@H]1CF

- 1: C1-C2-C4-O5 4°; O5-C6-C7-F8 -163° | 0.000
- 2: C1-C2-C4-O5 -113°; O5-C6-C7-F8 -165° | 0.061

CC(=O)Oc1ncsn1

- 1: C1-C2-O4-C5 176°; C2-O4-C5-N6 -81° | 0.000
- 2: C1-C2-O4-C5 -14°; C2-O4-C5-N6 -64° | 0.160

CC(C)[C@H]1CC[C@H]1Cc1ccccc1

- 1: C1-C2-C4-C5 -176°; C6-C7-C8-C9 -75°; C7-C8-C9-C10 -76° | 0.000
- 2: C1-C2-C4-C5 178°; C6-C7-C8-C9 179°; C7-C8-C9-C10 59° | 0.023
- 3: C1-C2-C4-C5 63°; C6-C7-C8-C9 -64°; C7-C8-C9-C10 95° | 0.082
- 4: C1-C2-C4-C5 -41°; C6-C7-C8-C9 -64°; C7-C8-C9-C10 97° | 0.123
- 5: C1-C2-C4-C5 -43°; C6-C7-C8-C9 178°; C7-C8-C9-C10 -116° | 0.127